Bond strengths (calculated, isolated molecules, 298.15 K, ±0.02 eV)

CN=C(CO)C(F)(F)F

bond: radicals formed, bond dissociation enthalpy (eV)
C-N: [CH3] + [N]=C(CO)C(F)(F)F, 3.413
C-C: CN=[C]C(F)(F)F + [CH2]O, 3.785
C-O: [CH2]C(=NC)C(F)(F)F + [OH], 3.669
C-C: CN=[C]CO + F[C](F)F, 3.973
C-F: CN=C(CO)[C](F)F + [F], 5.095
C-H: [CH2]N=C(CO)C(F)(F)F + [H], 3.831
C-H: CN=C([CH]O)C(F)(F)F + [H], 3.364
O-H: CN=C(C[O])C(F)(F)F + [H], 4.767

CC#CCN=CC=O

C-C: [CH3] + [C]#CCN=CC=O, 5.485
C-C: [C]#CC + [CH2]N=CC=O, 4.581
C-N: [CH2]C#CC + [N]=CC=O, 2.736
C-C: [CH]=NCC#CC + [CH]=O, 3.590
C-H: [CH2]C#CCN=CC=O + [H], 3.960
C-H: CC#C[CH]N=CC=O + [H], 3.269
C-H: CC#CCN=[C]C=O + [H], 4.208
C-H: CC#CCN=C[C]=O + [H], 4.038